## Calculated acidities of C=CC=C(C=O)OC(C)=O (gas phase, 298.15 K, from a machine-learned potential, ±0.5 kcal/mol)

| ion formed | atom | deprotonation enthalpy (kcal/mol) |
| --- | --- | --- |
| C=CC=C(C=O)OC([CH2-])=O | C | 355.9 |